# Bonds broken and formed, calculated (isolated molecules, 298.15 K, bond dissociation enthalpies in kJ/mol, ±2 kJ/mol)

COC(=S)Cc1ccco1 + N → COC(=S)CN + c1ccoc1
Broken: C-C in COC(=S)Cc1ccco1 418.0, N-H in N 448.6
Formed: C-N in COC(=S)CN 312.3, C-H in c1ccoc1 501.7
ΔH = 866.6 - 814.0 = 52.6 kJ/mol

CC1C(=O)NC(=O)C1c1ccc([N+](=O)[O-])cc1 + OO → O=C1NC(=O)C(c2ccc([N+](=O)[O-])cc2)C1CO + O
Broken: C-H in CC1C(=O)NC(=O)C1c1ccc([N+](=O)[O-])cc1 428.8, O-O in OO 209.5
Formed: C-O in O=C1NC(=O)C(c2ccc([N+](=O)[O-])cc2)C1CO 404.2, H-O in O 496.4
ΔH = 638.3 - 900.6 = -262.3 kJ/mol

N#CCCC(=O)NCC(=O)O + O → N#CCCO + O=CNCC(=O)O
Broken: C-C in N#CCCC(=O)NCC(=O)O 375.6, O-H in O 496.4
Formed: C-O in N#CCCO 400.0, C-H in O=CNCC(=O)O 397.6
ΔH = 872.0 - 797.6 = 74.4 kJ/mol